Electron affinities of radicals, calculated (isolated molecules, 298.15 K, ±0.03 eV)

{"radical": "FC(F)(F)Oc1cccc(C#CC2=C[N]N=C2)c1", "anion": "FC(F)(F)Oc1cccc(C#Cc2cn[n-]c2)c1", "electron_affinity_ev": 3.360}